## Geometry, computed (gas phase, Å, at the energy minimum)

19
C6H11ClO
H -2.803 1.311 -0.182
O -1.498 2.489 0.923
C 1.460 -1.809 -1.893
C -0.843 0.459 -0.103
C 1.298 -1.640 -0.582
H 1.904 0.400 -0.583
H 1.270 -2.762 -2.366
H 1.795 -0.998 -2.527
H 2.339 -0.486 0.877
H 0.962 -2.470 0.027
C 0.328 0.228 0.832
H -2.356 0.659 1.406
C 1.553 -0.349 0.132
H -2.169 2.928 1.445
H -1.199 -0.496 -0.491
Cl -0.171 -0.875 2.173
C -1.987 1.209 0.537
H 0.592 1.158 1.328
H -0.475 1.042 -0.952

Structure: C=CC[C@H](Cl)CCO

24
C8H14OS
C -2.528 -0.476 -1.023
S 1.414 2.093 0.352
H 1.029 -1.307 1.147
H 3.254 -1.256 2.041
H -1.250 0.080 1.569
C 0.659 0.759 0.902
H 3.259 -0.215 0.615
O 3.375 0.704 2.469
H -0.797 1.311 -1.952
C -0.814 0.556 0.686
C -0.710 0.224 -1.934
H 3.168 1.534 2.027
H -1.296 1.521 0.534
C 1.359 -0.370 1.607
C -1.070 -0.322 -0.535
H -3.088 -1.347 -0.690
H 0.247 -0.060 -2.366
C 2.876 -0.320 1.634
H -0.624 -1.309 -0.397
H -3.100 0.426 -0.802
H -1.785 -1.461 -2.830
C -1.990 -0.454 -2.470
H -2.571 0.079 -3.219
H 0.982 -0.391 2.635

Structure: OCCC(=S)CC1CCC1

27
C11H12N2O2
H 2.303 3.080 -0.605
H 0.717 -1.253 3.057
C -1.973 -2.241 0.151
H -2.411 -3.223 0.023
H -2.258 0.940 -0.981
N 1.766 2.779 -1.402
H 3.073 0.348 -0.836
C -1.889 0.096 -0.413
C -0.861 0.273 0.495
N -3.504 -1.342 -1.498
O 0.692 1.058 -2.404
C -0.348 -0.801 1.230
C 2.181 1.058 0.914
H -3.538 -0.667 -2.243
C 1.818 0.190 2.054
H 2.491 0.291 2.896
H -0.461 1.267 0.650
H 1.362 3.438 -2.042
C -2.447 -1.169 -0.611
H -3.617 -2.281 -1.839
H -0.588 -2.897 1.638
C 2.046 0.534 -0.506
H 1.502 -0.403 -0.551
C -0.948 -2.054 1.062
O 2.705 2.141 1.126
C 0.767 -0.645 2.160
C 1.420 1.480 -1.525

Structure: NC(=O)CC(=O)/C=C\c1ccc(N)cc1

26
C12H11FO2
H -3.275 0.121 1.083
H -4.516 0.388 -1.060
C 1.698 -1.567 1.669
H -1.285 -0.355 2.316
C -3.488 0.059 -1.046
H 0.203 -1.108 -1.091
H 3.449 -0.655 2.506
C -1.457 -0.525 0.145
F -3.507 -0.076 -3.389
C 2.896 -0.662 1.569
C -1.521 -0.646 -2.271
H 2.175 3.063 0.619
O 2.333 0.228 -0.851
C 2.198 0.995 0.067
C -2.839 -0.223 -2.232
H 1.679 2.712 -1.065
O 2.517 0.693 1.344
H 1.903 -2.621 1.824
C -0.749 -0.669 1.427
H 0.598 2.346 0.291
H -1.050 -0.846 -3.223
C -2.784 -0.094 0.143
C 1.638 2.380 -0.033
C 0.467 -1.144 1.567
H 3.550 -1.001 0.767
C -0.832 -0.796 -1.077

Structure: CC(=O)OCC=C=Cc1ccc(F)cc1

31
C11H14F3NO2
H -2.428 1.900 -0.907
H -2.181 0.188 1.928
C -0.098 -0.702 2.842
H 0.586 -1.270 3.475
O -2.209 0.169 0.963
C -0.554 -1.105 -0.776
C 0.496 0.961 -1.416
C 1.130 -1.091 -2.493
H 1.975 0.824 -2.965
H -0.984 0.203 4.338
H -1.276 -1.634 -0.173
N -1.781 2.202 -0.188
C 0.622 0.489 2.228
C 1.926 -1.832 -3.524
F 3.011 -1.154 -3.911
C 1.268 0.286 -2.351
O -1.259 -0.323 3.584
C -0.275 1.527 1.558
C 0.214 -1.786 -1.713
H 0.355 2.305 1.129
F 1.204 -2.075 -4.629
H 0.587 2.032 -1.310
H 1.350 0.107 1.508
H -0.907 2.015 2.306
F 2.341 -3.022 -3.070
H -0.466 -1.367 2.066
H 1.196 1.001 3.005
C -0.415 0.271 -0.615
C -1.204 1.030 0.443
H -2.327 2.706 0.499
H 0.104 -2.854 -1.832

Structure: N[C@](O)(CCCO)c1ccc(C(F)(F)F)cc1

17
C5H10SSi
C -0.113 1.533 -1.118
H 0.007 -1.752 2.176
H 0.209 1.806 -2.116
C 0.382 0.438 -0.511
H 1.258 -1.945 -1.617
C -0.023 0.052 0.873
H -1.896 -0.106 2.084
C -1.436 -0.404 1.153
H -2.104 -0.461 0.307
Si 1.684 -0.547 -1.396
H 2.927 -0.584 -0.598
H -0.236 -2.107 0.406
H 1.954 0.085 -2.703
S -1.276 2.679 -0.493
H -1.484 2.072 0.680
H 0.447 0.629 1.662
C -0.303 -1.388 1.209

Structure: [SiH3]/C(=C/S)C1CC1